# Reaction enthalpies from bond strengths (computed, isolated molecules, 298.15 K, bond dissociation enthalpies in kJ/mol, from a machine-learned potential, ±3 kJ/mol)

CN(C=CO)Cc1ccc([N+](=O)[O-])cc1 + ClCl → CN(C=CO)Cc1ccc([N+](=O)[O-])cc1Cl + Cl: ΔH -118.2 kJ/mol
  broken: C-H in CN(C=CO)Cc1ccc([N+](=O)[O-])cc1 474.7, Cl-Cl in ClCl 242.0
  formed: C-Cl in CN(C=CO)Cc1ccc([N+](=O)[O-])cc1Cl 403.8, H-Cl in Cl 431.1